## Electron affinities of radicals, computed (isolated molecules, 298.15 K, ±0.03 eV)

| radical | anion | electron affinity (eV) |
| --- | --- | --- |
| COc1ccc2c(C([NH])=O)c[nH]c2c1 | COc1ccc2c(C([NH-])=O)c[nH]c2c1 | 2.826 |
| COc1ccc2c(c1)[N]C=C2C(N)=O | COc1ccc2c(C(N)=O)c[n-]c2c1 | 2.840 |